Effects of one substituent, computed (isolated molecules, 298.15 K, ±0.5 kcal/mol)

**Bond dissociation enthalpy**

substituent: molecule; product; bond dissociation enthalpy (kcal/mol)
isopropenyl: C=C(C)N1C=CNC=C1; C=C(C)N1C=C[N]C=C1 + [H]; 61.4
2-oxopropyl: CC(=O)CN1C=CNC=C1; CC(=O)CN1C=C[N]C=C1 + [H]; 61.5
methyl: CN1C=CNC=C1; CN1C=C[N]C=C1 + [H]; 61.5
trimethylsilyl: C[Si](C)(C)N1C=CNC=C1; C[Si](C)(C)N1C=C[N]C=C1 + [H]; 61.8
benzyl: C1=CN(Cc2ccccc2)C=CN1; C1=CN(Cc2ccccc2)C=C[N]1 + [H]; 62.0
aminomethyl: NCN1C=CNC=C1; NCN1C=C[N]C=C1 + [H]; 62.3
2-thienyl: C1=CN(c2cccs2)C=CN1; C1=CN(c2cccs2)C=C[N]1 + [H]; 62.3
H: C1=CNC=CN1; C1=CNC=C[N]1 + [H]; 62.5
4-chlorophenyl: Clc1ccc(N2C=CNC=C2)cc1; Clc1ccc(N2C=C[N]C=C2)cc1 + [H]; 62.7
oxiranyl: C1=CN(C2CO2)C=CN1; C1=CN(C2CO2)C=C[N]1 + [H]; 63.7
4-(trifluoromethyl)phenyl: FC(F)(F)c1ccc(N2C=CNC=C2)cc1; FC(F)(F)c1ccc(N2C=C[N]C=C2)cc1 + [H]; 64.0
amino: NN1C=CNC=C1; NN1C=C[N]C=C1 + [H]; 64.1
fluoromethyl: FCN1C=CNC=C1; FCN1C=C[N]C=C1 + [H]; 64.8
4-nitrophenyl: O=[N+]([O-])c1ccc(N2C=CNC=C2)cc1; O=[N+]([O-])c1ccc(N2C=C[N]C=C2)cc1 + [H]; 65.0
cyanomethyl: N#CCN1C=CNC=C1; N#CCN1C=C[N]C=C1 + [H]; 65.2
methylthio: CSN1C=CNC=C1; CSN1C=C[N]C=C1 + [H]; 66.0
difluoromethyl: FC(F)N1C=CNC=C1; FC(F)N1C=C[N]C=C1 + [H]; 66.1
acetamido: CC(=O)NN1C=CNC=C1; CC(=O)NN1C=C[N]C=C1 + [H]; 66.4
acetyl: CC(=O)N1C=CNC=C1; CC(=O)N1C=C[N]C=C1 + [H]; 66.9
methoxycarbonyl: COC(=O)N1C=CNC=C1; COC(=O)N1C=C[N]C=C1 + [H]; 67.0

substituent: molecule; product; bond dissociation enthalpy (kcal/mol)
amino: CS(=O)(=O)c1nc(N)cs1; CS(=O)(=O)c1nc(N)[c]s1 + [H]; 117.7
tert-butyl: CC(C)(C)c1csc(S(C)(=O)=O)n1; CC(C)(C)c1[c]sc(S(C)(=O)=O)n1 + [H]; 118.0
phenyl: CS(=O)(=O)c1nc(-c2ccccc2)cs1; CS(=O)(=O)c1nc(-c2ccccc2)[c]s1 + [H]; 118.0
ethyl: CCc1csc(S(C)(=O)=O)n1; CCc1[c]sc(S(C)(=O)=O)n1 + [H]; 118.4
methyl: Cc1csc(S(C)(=O)=O)n1; Cc1[c]sc(S(C)(=O)=O)n1 + [H]; 118.5
vinyl: C=Cc1csc(S(C)(=O)=O)n1; C=Cc1[c]sc(S(C)(=O)=O)n1 + [H]; 118.6
aminomethyl: CS(=O)(=O)c1nc(CN)cs1; CS(=O)(=O)c1nc(CN)[c]s1 + [H]; 118.7
cyclopropyl: CS(=O)(=O)c1nc(C2CC2)cs1; CS(=O)(=O)c1nc(C2CC2)[c]s1 + [H]; 118.7
H: CS(=O)(=O)c1nccs1; CS(=O)(=O)c1nc[c]s1 + [H]; 119.0
chloro: CS(=O)(=O)c1nc(Cl)cs1; CS(=O)(=O)c1nc(Cl)[c]s1 + [H]; 119.1
methylthio: CSc1csc(S(C)(=O)=O)n1; CSc1[c]sc(S(C)(=O)=O)n1 + [H]; 119.3
mercapto: CS(=O)(=O)c1nc(S)cs1; CS(=O)(=O)c1nc(S)[c]s1 + [H]; 119.4
acetamido: CC(=O)Nc1csc(S(C)(=O)=O)n1; CC(=O)Nc1[c]sc(S(C)(=O)=O)n1 + [H]; 119.4
methoxy: COc1csc(S(C)(=O)=O)n1; COc1[c]sc(S(C)(=O)=O)n1 + [H]; 119.9
methoxycarbonyl: COC(=O)c1csc(S(C)(=O)=O)n1; COC(=O)c1[c]sc(S(C)(=O)=O)n1 + [H]; 120.0
carboxy: CS(=O)(=O)c1nc(C(=O)O)cs1; CS(=O)(=O)c1nc(C(=O)O)[c]s1 + [H]; 120.1
acetyl: CC(=O)c1csc(S(C)(=O)=O)n1; CC(=O)c1[c]sc(S(C)(=O)=O)n1 + [H]; 120.2
formyl: CS(=O)(=O)c1nc(C=O)cs1; CS(=O)(=O)c1nc(C=O)[c]s1 + [H]; 120.2
carbamoyl: CS(=O)(=O)c1nc(C(N)=O)cs1; CS(=O)(=O)c1nc(C(N)=O)[c]s1 + [H]; 120.6
nitro: CS(=O)(=O)c1nc([N+](=O)[O-])cs1; CS(=O)(=O)c1nc([N+](=O)[O-])[c]s1 + [H]; 121.0

**Deprotonation enthalpy**

substituent: molecule; product; deprotonation enthalpy (kcal/mol)
nitro: CCCC#CC[N+](=O)[O-]; CCCC#C[CH-][N+](=O)[O-]; 341.5
formyl: CCCC#CCC=O; CCCC#C[CH-]C=O; 348.9
methylsulfonyl: CCCC#CCS(C)(=O)=O; CCCC#C[CH-]S(C)(=O)=O; 352.7
acetyl: CCCC#CCC(C)=O; CCCC#C[CH-]C(C)=O; 352.8
carboxy: CCCC#CCC(=O)O; CCCC#C[CH-]C(=O)O; 352.9
cyano: CCCC#CCC#N; CCCC#C[CH-]C#N; 353.7
methoxycarbonyl: CCCC#CCC(=O)OC; CCCC#C[CH-]C(=O)OC; 355.5
carbamoyl: CCCC#CCC(N)=O; CCCC#C[CH-]C(N)=O; 358.2